## Isomers of C3H4ClN, calculated (gas phase, 298.15 K, ±0.15 kcal/mol)

isomer: enthalpy above the lowest of these (kcal/mol)
- C=C/C=N\Cl: 1.0
- C=C/C=N/Cl: 0.0